## Conformers, calculated (isolated molecules, atoms numbered as in the SMILES, hydrogens last, ±0.1 kcal/mol)

### Clc1ccc(CO[SiH2]c2ccc(Cl)cc2)cc1

conformer	shape	energy above the lowest (kcal/mol)
1	C4-C5-C6-O7 114°; C5-C6-O7-Si8 -53°; C6-O7-Si8-C9 77°; O7-Si8-C9-C10 67°	0.00
2	C4-C5-C6-O7 117°; C5-C6-O7-Si8 -81°; C6-O7-Si8-C9 56°; O7-Si8-C9-C10 57°	0.19
3	C4-C5-C6-O7 55°; C5-C6-O7-Si8 83°; C6-O7-Si8-C9 -52°; O7-Si8-C9-C10 112°	0.22
4	C4-C5-C6-O7 -113°; C5-C6-O7-Si8 53°; C6-O7-Si8-C9 46°; O7-Si8-C9-C10 55°	1.13

### Clc1ccc(CO[SiH2]c2cccs2)cc1

conformer	shape	energy above the lowest (kcal/mol)
1	C4-C5-C6-O7 117°; C5-C6-O7-Si8 -55°; C6-O7-Si8-C9 76°; O7-Si8-C9-C10 -107°	0.00
2	C4-C5-C6-O7 114°; C5-C6-O7-Si8 -78°; C6-O7-Si8-C9 58°; O7-Si8-C9-C10 58°	0.44
3	C4-C5-C6-O7 124°; C5-C6-O7-Si8 -83°; C6-O7-Si8-C9 51°; O7-Si8-C9-C10 65°	0.47
4	C4-C5-C6-O7 112°; C5-C6-O7-Si8 -59°; C6-O7-Si8-C9 -45°; O7-Si8-C9-C10 117°	0.76
5	C4-C5-C6-O7 -63°; C5-C6-O7-Si8 -58°; C6-O7-Si8-C9 -47°; O7-Si8-C9-C10 116°	0.78

### Clc1ccc([SiH2]OCCc2ccccc2)cc1

conformer	shape	energy above the lowest (kcal/mol)
1	C4-C5-Si6-O7 -49°; C5-Si6-O7-C8 -52°; Si6-O7-C8-C9 147°; O7-C8-C9-C10 -65°; C8-C9-C10-C11 92°	0.00
2	C4-C5-Si6-O7 52°; C5-Si6-O7-C8 103°; Si6-O7-C8-C9 -101°; O7-C8-C9-C10 67°; C8-C9-C10-C11 -119°	1.15
3	C4-C5-Si6-O7 48°; C5-Si6-O7-C8 -120°; Si6-O7-C8-C9 145°; O7-C8-C9-C10 -62°; C8-C9-C10-C11 102°	1.46
4	C4-C5-Si6-O7 77°; C5-Si6-O7-C8 51°; Si6-O7-C8-C9 -104°; O7-C8-C9-C10 177°; C8-C9-C10-C11 84°	2.14

### FC(F)(F)CO[SiH2]c1ccc(Cl)cc1

conformer	shape	energy above the lowest (kcal/mol)
1	F1-C2-C5-O6 -62°; C2-C5-O6-Si7 81°; C5-O6-Si7-C8 34°; O6-Si7-C8-C9 78°	0.00
2	F1-C2-C5-O6 -60°; C2-C5-O6-Si7 -158°; C5-O6-Si7-C8 51°; O6-Si7-C8-C9 -125°	0.38
3	F1-C2-C5-O6 179°; C2-C5-O6-Si7 107°; C5-O6-Si7-C8 -135°; O6-Si7-C8-C9 -134°	0.69
4	F1-C2-C5-O6 -60°; C2-C5-O6-Si7 -85°; C5-O6-Si7-C8 -152°; O6-Si7-C8-C9 -142°	0.80
5	F1-C2-C5-O6 178°; C2-C5-O6-Si7 88°; C5-O6-Si7-C8 -99°; O6-Si7-C8-C9 102°	0.84

### FC(F)(F)OCO[SiH2]C1CC1

conformer	shape	energy above the lowest (kcal/mol)
1	F1-C2-O5-C6 -179°; C2-O5-C6-O7 -81°; O5-C6-O7-Si8 -57°; C6-O7-Si8-C9 83°; O7-Si8-C9-C10 -157°	0.00
2	F1-C2-O5-C6 -178°; C2-O5-C6-O7 86°; O5-C6-O7-Si8 56°; C6-O7-Si8-C9 44°; O7-Si8-C9-C10 -150°	0.10
3	F1-C2-O5-C6 58°; C2-O5-C6-O7 -85°; O5-C6-O7-Si8 -60°; C6-O7-Si8-C9 -161°; O7-Si8-C9-C10 -156°	0.74
4	F1-C2-O5-C6 177°; C2-O5-C6-O7 -86°; O5-C6-O7-Si8 -56°; C6-O7-Si8-C9 -161°; O7-Si8-C9-C10 153°	1.11
5	F1-C2-O5-C6 -177°; C2-O5-C6-O7 -161°; O5-C6-O7-Si8 79°; C6-O7-Si8-C9 -63°; O7-Si8-C9-C10 89°	1.39

### FC(F)(F)OCO[SiH2]c1ccncc1

conformer	shape	energy above the lowest (kcal/mol)
1	F1-C2-O5-C6 61°; C2-O5-C6-O7 85°; O5-C6-O7-Si8 52°; C6-O7-Si8-C9 43°; O7-Si8-C9-C10 87°	0.00
2	F1-C2-O5-C6 -66°; C2-O5-C6-O7 -89°; O5-C6-O7-Si8 -64°; C6-O7-Si8-C9 76°; O7-Si8-C9-C10 50°	0.43
3	F1-C2-O5-C6 67°; C2-O5-C6-O7 -154°; O5-C6-O7-Si8 63°; C6-O7-Si8-C9 45°; O7-Si8-C9-C10 -119°	1.17
4	F1-C2-O5-C6 -180°; C2-O5-C6-O7 -83°; O5-C6-O7-Si8 -62°; C6-O7-Si8-C9 179°; O7-Si8-C9-C10 -44°	1.26
5	F1-C2-O5-C6 -65°; C2-O5-C6-O7 78°; O5-C6-O7-Si8 70°; C6-O7-Si8-C9 -164°; O7-Si8-C9-C10 43°	1.30